Distorted molecules, calculated positions (Å) and forces (eV/Å, ±0.009). Atoms in the order of the SMILES, hydrogens last

**[N-]=[N+]=NC(=O)CCCCC(F)(F)F**

Energy above the relaxed shape: 1.077 eV

{"atoms": ["N", "N", "N", "C", "O", "C", "C", "C", "C", "C", "F", "F", "F", "H", "H", "H", "H", "H", "H", "H", "H"],
 "positions": [[2.295, 1.223, -4.582], [2.346, 0.509, -3.673], [2.209, -0.296, -2.773], [1.709, 0.317, -1.568], [1.312, 1.431, -1.497], [1.665, -0.691, -0.417], [0.936, -0.275, 0.743], [-0.619, -0.313, 0.471], [-1.368, 0.173, 1.716], [-2.866, 0.17, 1.46], [-3.535, 0.588, 2.62], [-3.285, 0.839, 0.443], [-3.305, -1.122, 1.209], [1.416, -1.637, -0.784], [2.747, -0.899, -0.216], [1.191, 0.756, 1.122], [1.191, -0.883, 1.655], [-0.902, -1.232, 0.226], [-0.808, 0.395, -0.376], [-1.105, 1.264, 2.039], [-1.171, -0.462, 2.509]],
 "forces": [[0.715, -1.814, 2.409], [-1.078, 3.029, -4.03], [0.463, -0.98, 1.684], [-0.366, -1.99, 0.628], [-0.128, 1.375, -0.126], [3.587, 0.612, -1.77], [-2.168, 1.237, 3.263], [2.353, 5.155, 1.13], [-0.613, 2.975, -1.76], [-0.389, -2.186, 2.416], [0.7, -0.403, -1.789], [-0.233, 1.426, -0.755], [0.432, 0.914, 0.623], [-1.025, -1.402, -0.77], [-0.501, 0.503, 0.142], [-0.131, -0.776, -0.866], [-0.355, 0.07, -0.999], [-1.24, -3.886, -1.059], [0.042, -0.714, 0.632], [-0.27, -1.961, -0.732], [0.204, -1.187, 1.731]]}

Bond to hydrogen, length, relaxed length, force on H away from its neighbour:
C6–H14 1.045 1.092 1.784
C6–H15 1.120 1.092 -0.552
C7–H16 1.128 1.092 -1.030
C7–H17 1.125 1.091 -0.928
C8–H18 0.992 1.092 4.214
C8–H19 1.120 1.090 -0.936
C9–H20 1.168 1.090 -2.095
C9–H21 1.035 1.089 2.094

**C=CC/C=C/C(=C)[S@](C)=O**

Energy above the relaxed shape: 0.410 eV

{"atoms": ["C", "C", "C", "C", "C", "C", "C", "S", "C", "O", "H", "H", "H", "H", "H", "H", "H", "H", "H", "H", "H", "H"],
 "positions": [[-3.024, 0.489, -2.405], [-2.303, -0.283, -1.649], [-2.23, -0.153, -0.169], [-0.853, 0.217, 0.298], [-0.105, -0.595, 1.088], [1.258, -0.26, 1.554], [1.943, -0.98, 2.444], [2.092, 1.204, 0.986], [2.484, 0.54, -0.698], [3.35, 1.313, 1.617], [-3.639, 1.335, -2.015], [-2.978, 0.357, -3.524], [-1.628, -1.053, -2.104], [-2.949, 0.605, 0.16], [-2.487, -1.12, 0.316], [-0.452, 1.169, -0.008], [-0.498, -1.517, 1.412], [1.467, -1.825, 2.917], [2.908, -0.672, 2.778], [3.012, 1.388, -1.23], [1.552, 0.287, -1.184], [3.139, -0.299, -0.54]],
 "forces": [[-1.28, 1.694, -2.577], [1.722, -1.609, 0.638], [0.037, -0.481, 0.739], [0.384, -0.87, 0.686], [0.61, 2.063, -0.795], [-0.348, -0.523, -0.09], [-0.707, -0.224, 0.263], [-3.329, 0.005, -3.124], [0.067, 1.742, 0.224], [3.62, 0.223, 2.241], [0.517, -0.949, -0.314], [-0.233, 0.285, 1.374], [-0.77, 0.663, 0.402], [0.03, -0.13, 0.0], [-0.033, 0.544, -0.261], [0.005, 0.225, -0.14], [-0.399, -1.059, 0.384], [0.088, -0.207, -0.013], [0.501, 0.135, 0.084], [-0.612, -1.06, 0.571], [-0.047, -0.162, -0.262], [0.177, -0.303, -0.032]]}

Bond to hydrogen, length, relaxed length, force on H away from its neighbour:
C1–H11 1.116 1.083 -1.114
C1–H12 1.128 1.079 -1.406
C2–H13 1.121 1.086 -1.083
C3–H14 1.095 1.091 -0.110
C3–H15 1.112 1.092 -0.579
C4–H16 1.077 1.086 0.240
C5–H17 1.053 1.086 1.194
C7–H18 1.079 1.082 0.118
C7–H19 1.067 1.081 0.519
C9–H20 1.132 1.087 -1.348
C9–H21 1.081 1.089 0.196
C9–H22 1.076 1.088 0.339

**C=CO[C@H](S)/C=C\O**

Energy above the relaxed shape: 0.282 eV

{"atoms": ["C", "C", "O", "C", "S", "C", "C", "O", "H", "H", "H", "H", "H", "H", "H", "H"],
 "positions": [[1.072, -2.375, 0.593], [1.486, -1.172, 0.26], [0.788, -0.043, -0.021], [-0.635, -0.142, 0.101], [-1.348, -1.08, -1.337], [-1.236, 1.236, 0.107], [-0.592, 2.396, -0.03], [0.753, 2.577, -0.227], [1.831, -3.152, 0.807], [0.007, -2.666, 0.661], [2.536, -1.002, 0.211], [-0.86, -0.74, 0.968], [-1.413, -0.08, -2.148], [-2.303, 1.264, 0.313], [-1.136, 3.303, 0.075], [1.122, 1.753, -0.261]],
 "forces": [[-1.013, -1.629, 0.439], [0.515, 0.382, -0.01], [-0.598, -0.138, 0.192], [0.213, 0.491, -1.556], [0.126, -1.277, 1.248], [-0.043, -0.572, 0.6], [1.029, -0.467, 0.116], [-2.498, 3.488, 0.138], [-0.66, 0.697, -0.2], [0.881, 0.148, -0.05], [0.569, 0.403, -0.157], [-0.272, -0.052, 0.39], [-0.019, 1.216, -0.758], [0.234, 0.04, -0.137], [-0.146, 0.64, -0.131], [1.681, -3.368, -0.126]]}

Bond to hydrogen, length, relaxed length, force on H away from its neighbour:
C1–H9 1.107 1.077 -0.980
C1–H10 1.106 1.077 -0.890
C2–H11 1.065 1.081 0.633
C4–H12 1.077 1.093 0.400
S5–H13 1.289 1.337 1.421
C6–H14 1.087 1.079 -0.255
C7–H15 1.063 1.081 0.608
O8–H16 0.903 0.966 3.763

**C=CC[C@H](O)/C=C\C1CC1**

Energy above the relaxed shape: 0.248 eV

{"atoms": ["C", "C", "C", "C", "O", "C", "C", "C", "C", "C", "H", "H", "H", "H", "H", "H", "H", "H", "H", "H", "H", "H", "H", "H"],
 "positions": [[1.164, -2.238, 1.984], [0.075, -1.616, 1.533], [-0.544, -0.451, 2.303], [-0.566, 0.806, 1.386], [-1.099, 1.832, 2.223], [-1.389, 0.674, 0.141], [-0.93, 0.568, -1.111], [0.476, 0.529, -1.542], [0.841, 1.165, -2.862], [0.829, -0.326, -2.737], [1.605, -3.063, 1.444], [1.637, -1.94, 2.911], [-0.37, -1.939, 0.598], [-0.081, -0.256, 3.171], [-1.627, -0.702, 2.452], [0.472, 1.039, 1.135], [-1.191, 2.625, 1.69], [-2.461, 0.662, 0.311], [-1.659, 0.483, -1.913], [1.226, 0.577, -0.768], [0.041, 1.631, -3.419], [1.796, 1.665, -2.927], [1.774, -0.845, -2.716], [0.021, -0.864, -3.209]],
 "forces": [[0.07, -0.146, -0.12], [0.182, 0.475, 0.911], [-2.948, -1.261, -5.104], [0.3, -0.205, 0.784], [-0.027, 0.173, -0.095], [-0.013, -0.232, 0.201], [-0.001, 0.007, 0.005], [0.026, 0.002, 0.015], [-0.001, -0.003, -0.003], [0.017, -0.003, -0.016], [0.028, -0.005, 0.009], [0.0, -0.013, -0.007], [-0.123, 0.185, 0.101], [1.67, 0.684, 3.046], [0.833, 0.236, 0.299], [0.007, 0.065, -0.047], [-0.005, 0.019, 0.023], [0.011, 0.008, -0.012], [0.009, 0.022, 0.01], [-0.007, -0.003, -0.002], [0.003, 0.001, -0.002], [-0.015, -0.008, 0.001], [-0.014, 0.007, 0.006], [-0.002, -0.004, -0.001]]}

Bond to hydrogen, length, relaxed length, force on H away from its neighbour:
C1–H11 1.080 1.080 0.011
C1–H12 1.083 1.083 -0.010
C2–H13 1.085 1.085 -0.092
C3–H14 1.003 1.090 3.540
C3–H15 1.122 1.093 -0.817
C4–H16 1.093 1.093 0.031
O5–H17 0.960 0.960 0.003
C6–H18 1.085 1.085 -0.013
C7–H19 1.087 1.087 -0.015
C8–H20 1.079 1.079 -0.006
C9–H21 1.080 1.080 -0.001
C9–H22 1.080 1.080 -0.017
C10–H23 1.078 1.078 -0.016
C10–H24 1.079 1.079 0.004